**Reaction energies (computed, isolated molecules, 298.15 K, machine-learned potential, ±0.03 eV)**

reaction	type	heat of reaction (eV)	ΔG (eV)	log10 K
O=CC1COCOC1 + NO (hydroxylamine) → ON=CC1COCOC1 + O (water)	oxime formation	-0.608	-0.542	9.2
C=[N+](C)[O-] + ClCl (chlorine) → C=[N+]([O-])CCl + Cl (hydrogen chloride)	chlorination of a saturated carbon	-1.100	-1.081	18.3
CSC=C=CCC1CC1 + BrBr (bromine) → CSC=C(Br)C(Br)CC1CC1	addition of bromine to the C=C bond	-1.688	-1.188	20.1
O=C1CC(Cl)C(=O)O1 + O (water) → O=C1CC(O)C(=O)O1 + Cl (hydrogen chloride)	exchange of chlorine for hydroxyl	0.028	0.052	-0.9
NC(O)C(=O)O + CO (methanol) → COC(=O)C(N)O + O (water)	esterification with methanol	-0.180	-0.153	2.6
CC(=O)COC[N+](=O)[O-] + C (methane) → CC(C)=O (acetone) + COC[N+](=O)[O-]	exchange of groups with methane	0.215	0.107	-1.8
C=C(O)C[N+](=O)[O-] + Cl (hydrogen chloride) → CC(O)(Cl)C[N+](=O)[O-]	addition of hydrogen chloride to the C=C bond	-0.738	-0.257	4.3
CCC1C=C(OC)C1 + BrBr (bromine) → CCC1CC(Br)(OC)C1Br	addition of bromine to the C=C bond	-1.352	-0.829	14.0
C=CCSC=CCC + ClCl (chlorine) → C=CC(Cl)SC=CCC + Cl (hydrogen chloride)	chlorination of a saturated carbon	-1.185	-1.152	19.5
CON(SC)C(=O)O + CO (methanol) → COC(=O)N(OC)SC + O (water)	esterification with methanol	-0.175	-0.150	2.5
NCCC(N)CBr + Cl (hydrogen chloride) → NCCC(N)CCl + Br (hydrogen bromide)	exchange of bromine for chlorine	0.051	0.042	-0.7
COC1CCCC1O → COC1=CCCC1 + O (water)	loss of water	0.234	-0.238	4.0